Computed bond dissociation enthalpy by substituent (isolated molecules, 298.15 K, ±2 kJ/mol):

substituent,molecule,product,bond dissociation enthalpy (kJ/mol)
isopropenyl,C=C(C)CC(N=O)c1ccccc1,[CH2]C(=C)C + O=N[CH]c1ccccc1,183.0
phenyl,O=NC(Cc1ccccc1)c1ccccc1,O=N[CH]c1ccccc1 + [CH2]c1ccccc1,190.7
methylthio,CSCC(N=O)c1ccccc1,[CH2]SC + O=N[CH]c1ccccc1,204.5
H,CC(N=O)c1ccccc1,[CH3] + O=N[CH]c1ccccc1,239.4
carboxymethyl,O=NC(CCC(=O)O)c1ccccc1,O=N[CH]c1ccccc1 + [CH2]CC(=O)O,239.5
fluoromethyl,O=NC(CCF)c1ccccc1,O=N[CH]c1ccccc1 + [CH2]CF,241.3

substituent,molecule,product,bond dissociation enthalpy (kJ/mol)
phenyl,NC(=O)CC(O)Cc1ccccc1,NC(=O)C[CH]O + [CH2]c1ccccc1,313.0
methylthio,CSCC(O)CC(N)=O,[CH2]SC + NC(=O)C[CH]O,330.7
dimethylamino,CN(C)CC(O)CC(N)=O,[CH2]N(C)C + NC(=O)C[CH]O,331.4
amino,NCC(O)CC(N)=O,[CH2]N + NC(=O)C[CH]O,336.9
mercapto,NC(=O)CC(O)CS,NC(=O)C[CH]O + [CH2]S,338.6
isopropyl,CC(C)CC(O)CC(N)=O,[CH2]C(C)C + NC(=O)C[CH]O,355.5
chloro,NC(=O)CC(O)CCl,NC(=O)C[CH]O + [CH2]Cl,357.4
methylsulfonyl,CS(=O)(=O)CC(O)CC(N)=O,[CH2]S(C)(=O)=O + NC(=O)C[CH]O,382.0

substituent,molecule,product,bond dissociation enthalpy (kJ/mol)
4-aminophenyl,Nc1ccc(COCOCc2ccccc2)cc1,[CH2]c1ccc(N)cc1 + [O]COCc1ccccc1,301.3
4-pyridyl,c1ccc(COCOCc2ccncc2)cc1,[O]COCc1ccccc1 + [CH2]c1ccncc1,308.0
formyl,O=CCOCOCc1ccccc1,[CH2]C=O + [O]COCc1ccccc1,319.9
acetyl,CC(=O)COCOCc1ccccc1,[CH2]C(C)=O + [O]COCc1ccccc1,324.1
dimethylamino,CN(C)COCOCc1ccccc1,[CH2]N(C)C + [O]COCc1ccccc1,340.3
H,COCOCc1ccccc1,[CH3] + [O]COCc1ccccc1,347.1
cyclobutyl,c1ccc(COCOCC2CCC2)cc1,[O]COCc1ccccc1 + [CH2]C1CCC1,354.2
allyl,C=CCCOCOCc1ccccc1,[CH2]CC=C + [O]COCc1ccccc1,358.2